# Calculated conformers (isolated molecules, atoms numbered as in the SMILES, hydrogens last, machine-learned potential, ±0.4 kJ/mol)

## CC(C)(CCN)c1ccc(O)cc1Cl

conformer: shape | relative energy (kJ/mol)
1: C1-C2-C4-C5 171°; C2-C4-C5-N6 177°; C4-C5-N6-H25 64°; C1-C2-C7-C8 116°; C9-C10-O11-H29 -180° | 0.0
2: C1-C2-C4-C5 170°; C2-C4-C5-N6 179°; C4-C5-N6-H25 -57°; C1-C2-C7-C8 116°; C9-C10-O11-H29 -180° | 0.1
3: C1-C2-C4-C5 85°; C2-C4-C5-N6 -63°; C4-C5-N6-H25 177°; C1-C2-C7-C8 0°; C9-C10-O11-H29 0° | 2.1
4: C1-C2-C4-C5 64°; C2-C4-C5-N6 74°; C4-C5-N6-H25 54°; C1-C2-C7-C8 -1°; C9-C10-O11-H29 0° | 2.7
5: C1-C2-C4-C5 63°; C2-C4-C5-N6 179°; C4-C5-N6-H25 58°; C1-C2-C7-C8 4°; C9-C10-O11-H29 0° | 6.3

## Cc1ccc(-c2ncccc2S)cc1

1: C4-C5-C6-N7 130°; C10-C11-S12-H23 164° | 0.0
2: C4-C5-C6-N7 133°; C10-C11-S12-H23 -82° | 11.1

## CS/C=C/N(C)Cc1ccc(C(F)(F)F)cc1

1: C1-S2-C3-C4 117°; C3-C4-N5-C6 6°; C4-N5-C7-C8 -88°; N5-C7-C8-C9 36°; C10-C11-C12-F13 -52° | 0.0
2: C1-S2-C3-C4 -107°; C3-C4-N5-C6 5°; C4-N5-C7-C8 -88°; N5-C7-C8-C9 -126°; C10-C11-C12-F13 -136° | 0.3
3: C1-S2-C3-C4 -114°; C3-C4-N5-C6 149°; C4-N5-C7-C8 -73°; N5-C7-C8-C9 -28°; C10-C11-C12-F13 143° | 2.2
4: C1-S2-C3-C4 119°; C3-C4-N5-C6 150°; C4-N5-C7-C8 -72°; N5-C7-C8-C9 -28°; C10-C11-C12-F13 29° | 3.8
5: C1-S2-C3-C4 120°; C3-C4-N5-C6 150°; C4-N5-C7-C8 -73°; N5-C7-C8-C9 155°; C10-C11-C12-F13 -89° | 3.8